Enthalpies of homolysis, computed (isolated molecules, 298.15 K, some bonds left out, from a machine-learned potential, ±0.5 kcal/mol):

**O=C(O)C1CCCNC1**

{"bond": "C-O", "radicals_formed": "O=[C]C1CCCNC1 + [OH] (hydroxyl radical)", "enthalpy_of_homolysis_kcal_per_mol": 109.2}
{"bond": "O-H", "radicals_formed": "[O]C(=O)C1CCCNC1 + [H] (hydrogen atom)", "enthalpy_of_homolysis_kcal_per_mol": 109.1}
{"bond": "C-H", "radicals_formed": "O=C(O)C1C[CH]CNC1 + [H] (hydrogen atom)", "enthalpy_of_homolysis_kcal_per_mol": 100.1}
{"bond": "C-H", "radicals_formed": "O=C(O)C1[CH]CCNC1 + [H] (hydrogen atom)", "enthalpy_of_homolysis_kcal_per_mol": 97.9}
{"bond": "N-H", "radicals_formed": "O=C(O)C1CCC[N]C1 + [H] (hydrogen atom)", "enthalpy_of_homolysis_kcal_per_mol": 95.8}
{"bond": "C-C", "radicals_formed": "O=[C]O + [CH]1CCCNC1", "enthalpy_of_homolysis_kcal_per_mol": 93.0}
{"bond": "C-H", "radicals_formed": "O=C(O)C1[CH]NCCC1 + [H] (hydrogen atom)", "enthalpy_of_homolysis_kcal_per_mol": 92.7}
{"bond": "C-H", "radicals_formed": "O=C(O)C1CC[CH]NC1 + [H] (hydrogen atom)", "enthalpy_of_homolysis_kcal_per_mol": 92.2}
{"bond": "C-H", "radicals_formed": "O=C(O)[C]1CCCNC1 + [H] (hydrogen atom)", "enthalpy_of_homolysis_kcal_per_mol": 92.0}

**O=C(O)C1CCCOC1**

{"bond": "O-H", "radicals_formed": "[O]C(=O)C1CCCOC1 + [H] (hydrogen atom)", "enthalpy_of_homolysis_kcal_per_mol": 109.5}
{"bond": "C-O", "radicals_formed": "O=[C]C1CCCOC1 + [OH] (hydroxyl radical)", "enthalpy_of_homolysis_kcal_per_mol": 109.3}
{"bond": "C-H", "radicals_formed": "O=C(O)C1C[CH]COC1 + [H] (hydrogen atom)", "enthalpy_of_homolysis_kcal_per_mol": 100.4}
{"bond": "C-H", "radicals_formed": "O=C(O)C1[CH]CCOC1 + [H] (hydrogen atom)", "enthalpy_of_homolysis_kcal_per_mol": 99.6}
{"bond": "C-H", "radicals_formed": "O=C(O)C1CC[CH]OC1 + [H] (hydrogen atom)", "enthalpy_of_homolysis_kcal_per_mol": 96.4}
{"bond": "C-H", "radicals_formed": "O=C(O)C1[CH]OCCC1 + [H] (hydrogen atom)", "enthalpy_of_homolysis_kcal_per_mol": 96.3}
{"bond": "C-C", "radicals_formed": "O=[C]O + [CH]1CCCOC1", "enthalpy_of_homolysis_kcal_per_mol": 92.5}
{"bond": "C-H", "radicals_formed": "O=C(O)[C]1CCCOC1 + [H] (hydrogen atom)", "enthalpy_of_homolysis_kcal_per_mol": 92.4}

**O=C(O)C1CCCS1**

{"bond": "C-O", "radicals_formed": "O=[C]C1CCCS1 + [OH] (hydroxyl radical)", "enthalpy_of_homolysis_kcal_per_mol": 109.5}
{"bond": "C-H", "radicals_formed": "O=C(O)C1[CH]CCS1 + [H] (hydrogen atom)", "enthalpy_of_homolysis_kcal_per_mol": 99.4}
{"bond": "C-H", "radicals_formed": "O=C(O)C1C[CH]CS1 + [H] (hydrogen atom)", "enthalpy_of_homolysis_kcal_per_mol": 98.8}
{"bond": "C-H", "radicals_formed": "O=C(O)C1CC[CH]S1 + [H] (hydrogen atom)", "enthalpy_of_homolysis_kcal_per_mol": 92.3}
{"bond": "C-C", "radicals_formed": "O=[C]O + [CH]1CCCS1", "enthalpy_of_homolysis_kcal_per_mol": 83.4}
{"bond": "C-H", "radicals_formed": "O=C(O)[C]1CCCS1 + [H] (hydrogen atom)", "enthalpy_of_homolysis_kcal_per_mol": 82.2}

**O=C(O)C1CCNO1**

{"bond": "O-H", "radicals_formed": "[O]C(=O)C1CCNO1 + [H] (hydrogen atom)", "enthalpy_of_homolysis_kcal_per_mol": 110.3}
{"bond": "C-O", "radicals_formed": "O=[C]C1CCNO1 + [OH] (hydroxyl radical)", "enthalpy_of_homolysis_kcal_per_mol": 107.9}
{"bond": "C-H", "radicals_formed": "O=C(O)C1[CH]CNO1 + [H] (hydrogen atom)", "enthalpy_of_homolysis_kcal_per_mol": 99.6}
{"bond": "C-H", "radicals_formed": "O=C(O)C1C[CH]NO1 + [H] (hydrogen atom)", "enthalpy_of_homolysis_kcal_per_mol": 96.0}
{"bond": "C-C", "radicals_formed": "O=[C]O + [CH]1CCNO1", "enthalpy_of_homolysis_kcal_per_mol": 87.3}
{"bond": "C-H", "radicals_formed": "O=C(O)[C]1CCNO1 + [H] (hydrogen atom)", "enthalpy_of_homolysis_kcal_per_mol": 85.4}
{"bond": "N-H", "radicals_formed": "O=C(O)C1CC[N]O1 + [H] (hydrogen atom)", "enthalpy_of_homolysis_kcal_per_mol": 80.3}